## Enthalpies of isomers of C8H12O2S, calculated (isolated molecules, 298.15 K, ±0.2 kcal/mol)

{"isomer": "CS[C@H]1C[C@H](C=O)CCC1=O", "relative_enthalpy_kcal_per_mol": 0.0}
{"isomer": "CS[C@H]1C[C@@H](C=O)CCC1=O", "relative_enthalpy_kcal_per_mol": 0.6}